Reaction enthalpies from bond strengths, computed (gas phase, 298.15 K, bond dissociation enthalpies in kcal/mol, ±0.5 kcal/mol)

CCc1ccnc(C=O)c1 + hydrogen bromide, Br → O=CBr + CCc1ccncc1
Broken: C-C in CCc1ccnc(C=O)c1 94.3, Br-H in hydrogen bromide, Br 87.2
Formed: C-Br in O=CBr 67.7, C-H in CCc1ccncc1 107.2
ΔH = 181.5 - 174.9 = 6.6 kcal/mol